Conformers of CC[C@H]1CO[C@@H](c2ccccc2)C1, calculated (isolated molecules, atoms numbered as in the SMILES, hydrogens last, from a machine-learned potential, ±0.1 kcal/mol)

| conformer | shape | energy above the lowest (kcal/mol) |
| --- | --- | --- |
| 1 | C1-C2-C3-C4 178°; O5-C6-C7-C8 30° | 0.00 |
| 2 | C1-C2-C3-C4 64°; O5-C6-C7-C8 12° | 0.21 |
| 3 | C1-C2-C3-C4 -179°; O5-C6-C7-C8 -3° | 0.77 |
| 4 | C1-C2-C3-C4 73°; O5-C6-C7-C8 178° | 0.79 |
| 5 | C1-C2-C3-C4 -69°; O5-C6-C7-C8 -155° | 1.49 |